## Geometry (computed, isolated molecules, Å, at the energy minimum)

21
C8H11NS
H -1.539 -1.126 -2.655
H -0.653 -1.951 0.635
C -1.473 -0.276 -1.992
H 1.888 -0.785 -0.557
H 1.579 1.349 2.304
H -0.378 2.338 1.396
H 2.313 -0.705 1.922
N 1.408 -0.544 1.505
C -0.270 1.262 1.243
C 1.203 0.895 1.387
C -0.850 0.896 -0.089
C -0.097 -1.532 -0.207
C 1.336 -1.287 0.251
S -1.723 2.055 -1.011
H -2.585 1.235 -3.142
H 1.810 -2.254 0.426
C -2.027 0.940 -2.270
H -0.084 -2.288 -0.993
H 1.761 1.326 0.543
C -0.793 -0.311 -0.739
H -0.824 0.764 2.042

Structure: c1cc2c(s1)CCNCC2